Calculated bond dissociation enthalpies of COC1(F)Cc2nnsc2C(NCC2CCc3nc[nH]c32)C1 (isolated molecules, 298.15 K, ±3 kJ/mol)

bond: radicals formed, bond dissociation enthalpy (kJ/mol)
- C-O: methyl radical ([CH3]) + [O]C1(F)Cc2nnsc2C(NCC2CCc3nc[nH]c32)C1, 349
- C-O: methoxy radical (C[O]) + F[C]1Cc2nnsc2C(NCC2CCc3nc[nH]c32)C1, 397
- C-F: CO[C]1Cc2nnsc2C(NCC2CCc3nc[nH]c32)C1 + fluorine atom ([F]), 498
- C-N: COC1(F)C[CH]c2snnc2C1 + [NH]CC1CCc2nc[nH]c21, 293
- C-N: COC1(F)Cc2nnsc2C([NH])C1 + [CH2]C1CCc2nc[nH]c21, 363
- C-C: [CH2]NC1CC(F)(OC)Cc2nnsc21 + [CH]1CCc2nc[nH]c21, 289
- C-H: [CH2]OC1(F)Cc2nnsc2C(NCC2CCc3nc[nH]c32)C1 + hydrogen atom ([H]), 410
- C-H: COC1(F)[CH]c2nnsc2C(NCC2CCc3nc[nH]c32)C1 + hydrogen atom ([H]), 378
- C-H: COC1(F)C[C](NCC2CCc3nc[nH]c32)c2snnc2C1 + hydrogen atom ([H]), 313
- N-H: COC1(F)Cc2nnsc2C([N]CC2CCc3nc[nH]c32)C1 + hydrogen atom ([H]), 403
- C-H: COC1(F)Cc2nnsc2C(N[CH]C2CCc3nc[nH]c32)C1 + hydrogen atom ([H]), 385
- C-H: COC1(F)Cc2nnsc2C(NC[C]2CCc3nc[nH]c32)C1 + hydrogen atom ([H]), 353
- C-H: COC1(F)Cc2nnsc2C(NCC2[CH]Cc3nc[nH]c32)C1 + hydrogen atom ([H]), 409
- C-H: COC1(F)Cc2nnsc2C(NCC2C[CH]c3nc[nH]c32)C1 + hydrogen atom ([H]), 374
- C-H: COC1(F)Cc2nnsc2C(NCC2CCc3n[c][nH]c32)C1 + hydrogen atom ([H]), 487
- N-H: COC1(F)Cc2nnsc2C(NCC2CCC3=C2[N]C=N3)C1 + hydrogen atom ([H]), 379
- C-H: COC1(F)[CH]C(NCC2CCc3nc[nH]c32)c2snnc2C1 + hydrogen atom ([H]), 429